Bond dissociation enthalpy by substituent (calculated, gas phase, 298.15 K, ±2 kJ/mol):

substituent	molecule	product	bond dissociation enthalpy (kJ/mol)
silyl	COC(O)([SiH3])CNC(C)=O	CO[C](O)[SiH3] + [CH2]NC(C)=O	333
difluoromethyl	COC(O)(CNC(C)=O)C(F)F	CO[C](O)C(F)F + [CH2]NC(C)=O	354
carboxy	COC(O)(CNC(C)=O)C(=O)O	CO[C](O)C(=O)O + [CH2]NC(C)=O	321
ethynyl	C#CC(O)(CNC(C)=O)OC	C#C[C](O)OC + [CH2]NC(C)=O	318
hydroxy	COC(O)(O)CNC(C)=O	CO[C](O)O + [CH2]NC(C)=O	370
H	COC(O)CNC(C)=O	CO[CH]O + [CH2]NC(C)=O	359

substituent	molecule	product	bond dissociation enthalpy (kJ/mol)
cyclopropyl	c1ccc(OCC2CC2)cc1	[c]1cccc(OCC2CC2)c1 + [H]	470
hydroxymethyl	OCCOc1ccccc1	OCCOc1c[c]ccc1 + [H]	471
hydroxy	OCOc1ccccc1	OCOc1c[c]ccc1 + [H]	470
tert-butyl	CC(C)(C)COc1ccccc1	CC(C)(C)COc1c[c]ccc1 + [H]	470
acetyl	CC(=O)COc1ccccc1	CC(=O)COc1c[c]ccc1 + [H]	471
chloro	ClCOc1ccccc1	ClCOc1c[c]ccc1 + [H]	472
methylsulfonyl	CS(=O)(=O)COc1ccccc1	CS(=O)(=O)COc1c[c]ccc1 + [H]	472
ethynyl	C#CCOc1ccccc1	C#CCOc1c[c]ccc1 + [H]	471
phenyl	c1ccc(COc2ccccc2)cc1	[c]1cccc(OCc2ccccc2)c1 + [H]	470
methoxy	COCOc1ccccc1	COCOc1c[c]ccc1 + [H]	470
dimethylamino	CN(C)COc1ccccc1	CN(C)COc1c[c]ccc1 + [H]	470
ethyl	CCCOc1ccccc1	CCCOc1c[c]ccc1 + [H]	470
aminomethyl	NCCOc1ccccc1	NCCOc1c[c]ccc1 + [H]	470
amino	NCOc1ccccc1	NCOc1c[c]ccc1 + [H]	470
isopropyl	CC(C)COc1ccccc1	CC(C)COc1c[c]ccc1 + [H]	470
mercapto	SCOc1ccccc1	SCOc1c[c]ccc1 + [H]	471
acetoxy	CC(=O)OCOc1ccccc1	CC(=O)OCOc1c[c]ccc1 + [H]	471
nitro	O=[N+]([O-])COc1ccccc1	O=[N+]([O-])COc1c[c]ccc1 + [H]	473
bromo	BrCOc1ccccc1	BrCOc1c[c]ccc1 + [H]	472
formyl	O=CCOc1ccccc1	O=CCOc1c[c]ccc1 + [H]	471
fluoro	FCOc1ccccc1	FCOc1c[c]ccc1 + [H]	471
vinyl	C=CCOc1ccccc1	C=CCOc1c[c]ccc1 + [H]	470
acetamido	CC(=O)NCOc1ccccc1	CC(=O)NCOc1c[c]ccc1 + [H]	470
methyl	CCOc1ccccc1	CCOc1c[c]ccc1 + [H]	470
methoxycarbonyl	COC(=O)COc1ccccc1	COC(=O)COc1c[c]ccc1 + [H]	471
trifluoromethyl	FC(F)(F)COc1ccccc1	FC(F)(F)COc1c[c]ccc1 + [H]	472
benzyl	c1ccc(CCOc2ccccc2)cc1	[c]1cccc(OCCc2ccccc2)c1 + [H]	470
carboxy	O=C(O)COc1ccccc1	O=C(O)COc1c[c]ccc1 + [H]	471
cyano	N#CCOc1ccccc1	N#CCOc1c[c]ccc1 + [H]	472
methylthio	CSCOc1ccccc1	CSCOc1c[c]ccc1 + [H]	471
carbamoyl	NC(=O)COc1ccccc1	NC(=O)COc1c[c]ccc1 + [H]	471